# Calculated molecules in contact (isolated molecules, best geometry found, against the relaxed molecules far apart, ±0.004 eV)

pair: binding energy (eV) | closest contact
COCC[P@@H]F with formamide, NC=O: 0.261 | O···H 1.97 Å